A distorted molecule, calculated positions (nm), relaxed positions (nm), forces (kJ/mol/nm, ±9) and work on the way back, half of force times distance (kJ/mol). Atoms in the order of the SMILES, hydrogens last

**CC(=O)N[C@@H]1CCC=C[C@H]1c1ccc(Cl)cc1**

atom x y z x0 y0 z0 Fx Fy Fz work
C1 0.2255 0.2002 0.3186 0.2260 0.2029 0.3155 -1209 801 216 0.4
C2 0.1711 0.1638 0.1835 0.1747 0.1617 0.1797 3241 -496 -1739 9.7
O3 0.2426 0.1610 0.0820 0.2443 0.1664 0.0795 245 690 534 1.4
N4 0.0493 0.1211 0.1721 0.0446 0.1229 0.1750 -2713 -470 452 6.6
C5 -0.0150 0.0780 0.0487 -0.0157 0.0803 0.0501 679 1132 379 1.3
C6 -0.1635 0.0929 0.0611 -0.1673 0.0853 0.0600 -1234 -5684 -1859 25.0
C7 -0.2181 -0.0138 0.1611 -0.2205 -0.0101 0.1664 -2431 2828 980 10.7
C8 -0.1511 -0.1391 0.1595 -0.1522 -0.1437 0.1608 80 -2300 646 5.7
C9 -0.0422 -0.1656 0.0908 -0.0412 -0.1665 0.0903 1003 1531 -1364 0.2
C10 0.0334 -0.0626 0.0090 0.0314 -0.0614 0.0112 -1577 825 -185 1.9
C11 0.0202 -0.0745 -0.1419 0.0216 -0.0808 -0.1387 -1117 -2252 1029 8.0
C12 0.1192 -0.0206 -0.2217 0.1188 -0.0219 -0.2200 972 1403 1509 0.2
C13 0.1143 -0.0233 -0.3556 0.1123 -0.0324 -0.3582 -1932 -2390 -2883 16.6
C14 0.0097 -0.1013 -0.4218 0.0072 -0.1029 -0.4158 151 32 3884 11.4
Cl15 0.0025 -0.1209 -0.5866 -0.0016 -0.1169 -0.5884 84 49 -1614 1.4
C16 -0.0850 -0.1701 -0.3402 -0.0904 -0.1624 -0.3374 -534 1053 59 5.6
C17 -0.0818 -0.1561 -0.1963 -0.0825 -0.1508 -0.1989 2015 1702 -3112 7.9
H18 0.2332 0.3097 0.3227 0.2281 0.3117 0.3199 -218 -237 137 0.1
H19 0.3252 0.1651 0.3298 0.3278 0.1668 0.3267 602 -552 7 0.3
H20 0.1591 0.1636 0.3989 0.1645 0.1656 0.3971 453 272 -220 1.7
H21 0.0004 0.1055 0.2560 -0.0050 0.1090 0.2612 -726 -101 851 4.0
H22 0.0131 0.1504 -0.0250 0.0193 0.1495 -0.0263 654 212 -557 2.3
H23 -0.2093 0.0536 -0.0386 -0.2072 0.0563 -0.0373 858 1099 1214 3.2
H24 -0.2061 0.1819 0.0852 -0.2003 0.1874 0.0795 -551 2787 439 4.8
H25 -0.2083 0.0324 0.2617 -0.2092 0.0325 0.2668 -69 -315 -80 -0.2
H26 -0.3336 -0.0284 0.1551 -0.3281 -0.0233 0.1536 1829 307 -251 6.0
H27 -0.1929 -0.2186 0.2218 -0.1962 -0.2246 0.2179 24 148 -213 -0.1
H28 0.0042 -0.2581 0.0843 0.0013 -0.2661 0.0894 390 -1781 376 7.5
H29 0.1376 -0.0662 0.0335 0.1376 -0.0665 0.0365 626 -56 162 0.3
H30 0.2022 0.0356 -0.1745 0.1997 0.0334 -0.1738 -577 -438 -118 1.2
H31 0.1929 0.0082 -0.4187 0.1874 0.0130 -0.4211 663 720 -358 0.3
H32 -0.1753 -0.2149 -0.3904 -0.1711 -0.2169 -0.3841 1255 147 603 4.4
H33 -0.1597 -0.1978 -0.1417 -0.1584 -0.1973 -0.1374 -938 -669 1077 1.5

Sum of the work: 151.1 kJ/mol. Energy above the relaxed shape: 151.4 kJ/mol